**Effects of one substituent, calculated (gas phase, 298.15 K, from a machine-learned potential, ±2 kJ/mol)**

Bond dissociation enthalpy:

substituent	molecule	product	bond dissociation enthalpy (kJ/mol)
bromo	CC(=O)Oc1cccc(S(=O)(=O)NCBr)c1	CC(=O)Oc1cccc(S([NH])(=O)=O)c1 + [CH2]Br	376
chloro	CC(=O)Oc1cccc(S(=O)(=O)NCCl)c1	CC(=O)Oc1cccc(S([NH])(=O)=O)c1 + [CH2]Cl	372
fluoro	CC(=O)Oc1cccc(S(=O)(=O)NCF)c1	CC(=O)Oc1cccc(S([NH])(=O)=O)c1 + [CH2]F	401
hydroxy	CC(=O)Oc1cccc(S(=O)(=O)NCO)c1	CC(=O)Oc1cccc(S([NH])(=O)=O)c1 + [CH2]O	386
isopropyl	CC(=O)Oc1cccc(S(=O)(=O)NCC(C)C)c1	CC(=O)Oc1cccc(S([NH])(=O)=O)c1 + [CH2]C(C)C	384

Deprotonation enthalpy:

substituent	molecule	product	deprotonation enthalpy (kJ/mol)
hydroxymethyl	OCc1ccc(F)[nH]1	OCc1ccc(F)[n-]1	1429
isopropyl	CC(C)c1ccc(F)[nH]1	CC(C)c1ccc(F)[n-]1	1449
methyl	Cc1ccc(F)[nH]1	Cc1ccc(F)[n-]1	1459
acetamido	CC(=O)Nc1ccc(F)[nH]1	CC(=O)Nc1ccc(F)[n-]1	1420
methylthio	CSc1ccc(F)[nH]1	CSc1ccc(F)[n-]1	1430

Proton affinity:

substituent	molecule	product	proton affinity (kJ/mol)
cyclopropyl	O=CCOC(=O)CC1CC1	O=CC[OH+]C(=O)CC1CC1	785
nitrooxy	O=CCOC(=O)CO[N+](=O)[O-]	O=CC[OH+]C(=O)CO[N+](=O)[O-]	730
ethyl	CCCC(=O)OCC=O	CCCC(=O)[OH+]CC=O	773
mercapto	O=CCOC(=O)CS	O=CC[OH+]C(=O)CS	763
bromo	O=CCOC(=O)CBr	O=CC[OH+]C(=O)CBr	748